Bond lengths and angles, calculated (gas phase, atoms numbered as in the SMILES, hydrogens last)

CSc1cnn(C)n1:

{"bond": "C1-S2", "length_angstrom": 1.799}
{"bond": "S2-C3", "length_angstrom": 1.742}
{"bond": "C3:C4", "length_angstrom": 1.403}
{"bond": "C4:N5", "length_angstrom": 1.333}
{"bond": "N5:N6", "length_angstrom": 1.319}
{"bond": "N6-C7", "length_angstrom": 1.443}
{"bond": "N6:N8", "length_angstrom": 1.331}
{"bond": "N8:C3", "length_angstrom": 1.335}

{"angle": "C1-S2-C3", "value_degrees": 99.5}
{"angle": "S2-C3-C4", "value_degrees": 127.7}
{"angle": "S2-C3-N8", "value_degrees": 123.8}
{"angle": "C4-C3-N8", "value_degrees": 108.4}
{"angle": "C3-C4-N5", "value_degrees": 108.4}
{"angle": "C4-N5-N6", "value_degrees": 103.9}
{"angle": "N5-N6-C7", "value_degrees": 122.2}
{"angle": "N5-N6-N8", "value_degrees": 115.8}
{"angle": "C7-N6-N8", "value_degrees": 121.8}
{"angle": "N6-N8-C3", "value_degrees": 103.5}

CSc1cnn[nH]1:

{"bond": "C1-S2", "length_angstrom": 1.798}
{"bond": "S2-C3", "length_angstrom": 1.738}
{"bond": "C3:C4", "length_angstrom": 1.376}
{"bond": "C4:N5", "length_angstrom": 1.363}
{"bond": "N5:N6", "length_angstrom": 1.296}
{"bond": "N6:N7", "length_angstrom": 1.349}
{"bond": "N7:C3", "length_angstrom": 1.352}

{"angle": "C1-S2-C3", "value_degrees": 98.6}
{"angle": "S2-C3-C4", "value_degrees": 134.3}
{"angle": "S2-C3-N7", "value_degrees": 122.2}
{"angle": "C4-C3-N7", "value_degrees": 103.5}
{"angle": "C3-C4-N5", "value_degrees": 108.6}
{"angle": "C4-N5-N6", "value_degrees": 109.4}
{"angle": "N5-N6-N7", "value_degrees": 106.9}
{"angle": "N6-N7-C3", "value_degrees": 111.6}

CSc1cnnc(C(=O)O[C@@](C)(C[C@@H](C)CCl)C(F)F)c1:

{"bond": "C1-S2", "length_angstrom": 1.796}
{"bond": "S2-C3", "length_angstrom": 1.741}
{"bond": "C3:C4", "length_angstrom": 1.407}
{"bond": "C4:N5", "length_angstrom": 1.324}
{"bond": "N5:N6", "length_angstrom": 1.336}
{"bond": "N6:C7", "length_angstrom": 1.328}
{"bond": "C7-C8", "length_angstrom": 1.502}
{"bond": "C8=O9", "length_angstrom": 1.208}
{"bond": "C8-O10", "length_angstrom": 1.325}
{"bond": "O10-C11", "length_angstrom": 1.449}
{"bond": "C11-C12", "length_angstrom": 1.519}
{"bond": "C11-C13", "length_angstrom": 1.538}
{"bond": "C13-C14", "length_angstrom": 1.531}
{"bond": "C14-C15", "length_angstrom": 1.524}
{"bond": "C14-C16", "length_angstrom": 1.518}
{"bond": "C16-Cl17", "length_angstrom": 1.798}
{"bond": "C11-C18", "length_angstrom": 1.532}
{"bond": "C18-F19", "length_angstrom": 1.356}
{"bond": "C18-F20", "length_angstrom": 1.360}
{"bond": "C7:C21", "length_angstrom": 1.395}
{"bond": "C21:C3", "length_angstrom": 1.380}

{"angle": "C1-S2-C3", "value_degrees": 101.8}
{"angle": "S2-C3-C4", "value_degrees": 117.9}
{"angle": "S2-C3-C21", "value_degrees": 126.2}
{"angle": "C4-C3-C21", "value_degrees": 115.9}
{"angle": "C3-C4-N5", "value_degrees": 124.3}
{"angle": "C4-N5-N6", "value_degrees": 119.7}
{"angle": "N5-N6-C7", "value_degrees": 118.4}
{"angle": "N6-C7-C8", "value_degrees": 117.6}
{"angle": "N6-C7-C21", "value_degrees": 124.8}
{"angle": "C8-C7-C21", "value_degrees": 117.6}
{"angle": "C7-C8-O9", "value_degrees": 122.1}
{"angle": "C7-C8-O10", "value_degrees": 111.6}
{"angle": "O9-C8-O10", "value_degrees": 126.4}
{"angle": "C8-O10-C11", "value_degrees": 121.6}

CSc1cnnc(CN[C@@H]2CC[C@@H]3CCC[C@@H]3CCO2)n1:

{"bond": "C1-S2", "length_angstrom": 1.797}
{"bond": "S2-C3", "length_angstrom": 1.743}
{"bond": "C3:C4", "length_angstrom": 1.408}
{"bond": "C4:N5", "length_angstrom": 1.316}
{"bond": "N5:N6", "length_angstrom": 1.340}
{"bond": "N6:C7", "length_angstrom": 1.327}
{"bond": "C7-C8", "length_angstrom": 1.504}
{"bond": "C8-N9", "length_angstrom": 1.460}
{"bond": "N9-C10", "length_angstrom": 1.436}
{"bond": "C10-C11", "length_angstrom": 1.515}
{"bond": "C11-C12", "length_angstrom": 1.522}
{"bond": "C12-C13", "length_angstrom": 1.527}
{"bond": "C13-C14", "length_angstrom": 1.531}
{"bond": "C14-C15", "length_angstrom": 1.521}
{"bond": "C15-C16", "length_angstrom": 1.525}
{"bond": "C16-C17", "length_angstrom": 1.550}
{"bond": "C17-C18", "length_angstrom": 1.533}
{"bond": "C18-C19", "length_angstrom": 1.522}
{"bond": "C19-O20", "length_angstrom": 1.417}
{"bond": "C7:N21", "length_angstrom": 1.350}
{"bond": "N21:C3", "length_angstrom": 1.320}
{"bond": "O20-C10", "length_angstrom": 1.429}
{"bond": "C17-C13", "length_angstrom": 1.568}

{"angle": "C1-S2-C3", "value_degrees": 101.0}
{"angle": "S2-C3-C4", "value_degrees": 118.4}
{"angle": "S2-C3-N21", "value_degrees": 121.4}
{"angle": "C4-C3-N21", "value_degrees": 120.1}
{"angle": "C3-C4-N5", "value_degrees": 121.5}
{"angle": "C4-N5-N6", "value_degrees": 118.8}
{"angle": "N5-N6-C7", "value_degrees": 118.2}
{"angle": "N6-C7-C8", "value_degrees": 116.3}
{"angle": "N6-C7-N21", "value_degrees": 126.1}
{"angle": "C8-C7-N21", "value_degrees": 117.5}
{"angle": "C7-C8-N9", "value_degrees": 110.0}
{"angle": "C8-N9-C10", "value_degrees": 114.8}
{"angle": "N9-C10-C11", "value_degrees": 109.6}
{"angle": "N9-C10-O20", "value_degrees": 111.8}

CSc1cnnc(CN[C@@H]2CC[C@@H]3CCC[C@H]3CCO2)n1:

{"bond": "C1-S2", "length_angstrom": 1.797}
{"bond": "S2-C3", "length_angstrom": 1.742}
{"bond": "C3:C4", "length_angstrom": 1.414}
{"bond": "C4:N5", "length_angstrom": 1.312}
{"bond": "N5:N6", "length_angstrom": 1.348}
{"bond": "N6:C7", "length_angstrom": 1.322}
{"bond": "C7-C8", "length_angstrom": 1.508}
{"bond": "C8-N9", "length_angstrom": 1.453}
{"bond": "N9-C10", "length_angstrom": 1.438}
{"bond": "C10-C11", "length_angstrom": 1.538}
{"bond": "C11-C12", "length_angstrom": 1.536}
{"bond": "C12-C13", "length_angstrom": 1.533}
{"bond": "C13-C14", "length_angstrom": 1.532}
{"bond": "C14-C15", "length_angstrom": 1.522}
{"bond": "C15-C16", "length_angstrom": 1.530}
{"bond": "C16-C17", "length_angstrom": 1.548}
{"bond": "C17-C18", "length_angstrom": 1.525}
{"bond": "C18-C19", "length_angstrom": 1.515}
{"bond": "C19-O20", "length_angstrom": 1.422}
{"bond": "C7:N21", "length_angstrom": 1.349}
{"bond": "N21:C3", "length_angstrom": 1.314}
{"bond": "O20-C10", "length_angstrom": 1.428}
{"bond": "C17-C13", "length_angstrom": 1.551}

{"angle": "C1-S2-C3", "value_degrees": 100.2}
{"angle": "S2-C3-C4", "value_degrees": 118.6}
{"angle": "S2-C3-N21", "value_degrees": 121.2}
{"angle": "C4-C3-N21", "value_degrees": 120.2}
{"angle": "C3-C4-N5", "value_degrees": 121.5}
{"angle": "C4-N5-N6", "value_degrees": 118.5}
{"angle": "N5-N6-C7", "value_degrees": 118.1}
{"angle": "N6-C7-C8", "value_degrees": 117.3}
{"angle": "N6-C7-N21", "value_degrees": 126.4}
{"angle": "C8-C7-N21", "value_degrees": 116.2}
{"angle": "C7-C8-N9", "value_degrees": 115.1}
{"angle": "C8-N9-C10", "value_degrees": 118.0}
{"angle": "N9-C10-C11", "value_degrees": 112.9}
{"angle": "N9-C10-O20", "value_degrees": 109.7}